Computed isomers (isolated molecules, 298.15 K):

**C6H5N5O2 (±2 kJ/mol)**

isomer	ΔH relative to the lowest isomer listed (kJ/mol)
NC(=O)c1nc(N)nc2ocnc12	0
O=C(Nc1cnoc1)c1nnc[nH]1	234
O=C(Cc1nnon1)c1ncc[nH]1	320
Cc1cnc(Oc2ncon2)nn1	343
c1cnc(OCc2nnno2)cn1	348
O=C(Cc1nnon1)c1cn[nH]c1	382
O[C@H](c1nccnn1)c1cnno1	403
N#Cc1nc(CN)cc([N+](=O)[O-])n1	419
c1cnc(COc2nnon2)cn1	422
c1cc(COc2nnon2)cnn1	501

**C8H14O2S (±2 kJ/mol)**

isomer	ΔH relative to the lowest isomer listed (kJ/mol)
CS[C@H]1CCC[C@@H](C(=O)O)C1	0
CC(=O)O[C@H]1CCC[C@@H](S)C1	12
COC(=O)[C@H]1CCC[C@@H](S)C1	33
C=C[C@H]1CCC[C@@H]1S(C)(=O)=O	150

**C14H15ClO (±3 kJ/mol)**

isomer	ΔH relative to the lowest isomer listed (kJ/mol)
C=C(C)C(=C)CO/C=C\c1ccc(Cl)cc1	0
C=C(C)/C=C/OCC(=C)c1ccc(Cl)cc1	1
C=CCC(=C)CO/C=C\c1ccc(Cl)cc1	21

**C10H12FNO (±1 kJ/mol)**

isomer	ΔH relative to the lowest isomer listed (kJ/mol)
C/N=C(/COC)c1ccc(F)cc1	0
C/N=C(\COC)c1ccc(F)cc1	0

**C9H10OS (±0.9 kJ/mol)**

isomer	ΔH relative to the lowest isomer listed (kJ/mol)
CS/C=C/c1cccc(O)c1	0
CS/C=C\c1cccc(O)c1	0

**C6H12ClN3O (±2 kJ/mol)**

isomer	ΔH relative to the lowest isomer listed (kJ/mol)
CC(=O)[C@]1(NN)[C@H](N)C[C@H]1Cl	0
CC(=O)NN1CCN(Cl)CC1	16

**C6H12N2O3 (±2 kJ/mol)**

isomer	ΔH relative to the lowest isomer listed (kJ/mol)
COC(=O)C[C@H](N)CC(N)=O	0
CC(=O)NCOC(=O)[C@H](C)N	9
CCNC(=O)[C@H](N)C(=O)OC	33
NC[C@H](O)CC(=O)CC(N)=O	39
CN(C)COC(=N)CC(=O)O	101

**C6H9BrO3 (±0.8 kJ/mol)**

isomer	ΔH relative to the lowest isomer listed (kJ/mol)
O=C(C[C@H]1CO1)C[C@@H](O)Br	0
O=C(C[C@H]1CO1)C[C@H](O)Br	0